Distorted molecules, computed forces (kcal/mol/Å, ±0.2) and positions (Å). Atoms in the order of the SMILES, hydrogens last

CC(=O)CC(=O)B(O)O

Energy above the relaxed shape: 11.6 kcal/mol

{"atoms": ["C", "C", "O", "C", "C", "O", "B", "O", "O", "H", "H", "H", "H", "H", "H", "H"],
 "forces": [[14.9, -9.0, 11.4], [-180.7, 41.5, -181.3], [150.5, -29.9, 152.2], [9.9, -4.0, 16.2], [5.2, 2.5, -3.5], [-2.9, -0.9, 0.7], [-3.8, -0.3, -2.0], [1.9, 2.2, 0.8], [1.0, -0.2, 0.4], [2.4, -3.0, 1.0], [1.7, -3.7, 1.6], [-2.1, 5.0, -0.2], [-0.1, -2.0, -1.5], [1.5, 5.0, 3.0], [0.3, -3.6, 1.3], [0.1, 0.4, -0.1]],
 "positions": [[-0.071, 2.464, -0.349], [0.657, 1.124, -0.064], [1.433, 0.965, 0.725], [0.137, -0.011, -1.015], [-0.661, -1.038, -0.212], [-1.833, -1.231, -0.49], [0.018, -1.937, 0.96], [1.232, -1.692, 1.478], [-0.709, -2.992, 1.385], [0.138, 2.813, -1.361], [-1.152, 2.346, -0.271], [0.287, 3.186, 0.377], [1.036, -0.502, -1.392], [-0.479, 0.333, -1.842], [1.587, -0.831, 1.211], [-1.556, -3.013, 0.929]]}

Bond to hydrogen, length, relaxed length, force on H away from its neighbour:
C1–H10 1.091 1.091 -1.4
C1–H11 1.090 1.090 -1.2
C1–H12 1.085 1.085 2.5
C4–H13 1.092 1.092 1.3
C4–H14 1.087 1.087 -1.6
O8–H15 0.969 0.969 -3.4
O9–H16 0.962 0.962 0.0

C[S@@](=O)C(=O)/C=C\[C@H](O)c1ccccc1

Energy above the relaxed shape: 133.5 kcal/mol

{"atoms": ["C", "S", "O", "C", "O", "C", "C", "C", "O", "C", "C", "C", "C", "C", "C", "H", "H", "H", "H", "H", "H", "H", "H", "H", "H", "H", "H"],
 "forces": [[94.9, -69.6, 44.6], [-58.9, -8.0, 86.2], [9.7, 24.4, -48.7], [90.4, 32.3, -105.3], [-17.5, -11.4, 62.4], [-111.2, -327.5, 251.6], [126.3, 314.1, -190.0], [-88.0, -119.2, -127.7], [-58.5, -24.9, 7.2], [17.8, 102.2, 50.8], [7.1, -32.4, -92.8], [8.7, 52.6, 93.9], [-45.3, -85.9, -56.1], [-42.3, 142.2, -290.3], [71.4, -117.3, 316.2], [-52.3, -4.8, -8.7], [0.9, 61.8, -28.0], [-21.3, -18.5, -26.3], [-4.0, 22.5, 1.4], [-36.8, 11.2, -9.5], [63.8, 60.4, 45.2], [48.7, 34.1, 19.5], [-9.9, -22.1, 12.5], [6.8, 20.0, -13.4], [16.4, 12.5, -1.3], [-0.1, -32.4, 22.7], [-16.6, -16.2, -16.4]],
 "positions": [[-2.422, -1.523, 2.809], [-1.352, -2.41, 1.471], [-1.677, -1.609, 0.305], [0.178, -1.951, 2.335], [0.488, -2.046, 3.455], [1.451, -1.708, 1.223], [1.528, -0.807, 0.499], [0.906, 0.613, 0.625], [-0.332, 0.51, 1.246], [0.667, 0.989, -0.881], [-0.016, 0.284, -1.765], [-0.123, 0.704, -3.192], [0.27, 2.078, -3.365], [0.882, 2.837, -2.362], [0.956, 2.391, -1.252], [-3.402, -1.79, 2.688], [-2.087, -0.555, 2.905], [-1.987, -1.801, 3.828], [2.006, -2.673, 1.188], [2.563, -0.828, 0.011], [1.401, 1.312, 1.122], [-1.021, -0.09, 0.727], [-0.292, -0.721, -1.596], [-0.675, -0.02, -3.789], [-0.074, 2.465, -4.317], [1.09, 3.902, -2.709], [1.458, 3.003, -0.445]]}

Bond to hydrogen, length, relaxed length, force on H away from its neighbour:
C1–H16 1.023 1.086 52.4
C1–H17 1.029 1.087 55.8
C1–H18 1.142 1.086 -27.1
C6–H19 1.114 1.084 -21.5
C7–H20 1.144 1.084 -29.4
C8–H21 0.990 1.093 97.2
O9–H22 1.051 0.977 -61.0
C11–H23 1.056 1.083 25.6
C12–H24 1.089 1.081 -9.4
C13–H25 1.084 1.081 0.4
C14–H26 1.139 1.081 -37.2
C15–H27 1.130 1.082 -27.9

CS(=O)(=O)C=C=C[SiH3]

Energy above the relaxed shape: 34.7 kcal/mol

{"atoms": ["C", "S", "O", "O", "C", "C", "C", "Si", "H", "H", "H", "H", "H", "H", "H", "H"],
 "forces": [[122.9, -24.7, 91.7], [70.7, 175.9, 126.9], [-77.1, -33.7, -77.2], [-4.9, -93.3, -57.7], [-18.3, -55.1, -37.3], [48.5, 14.4, 153.5], [-78.0, -9.8, -126.6], [19.1, -18.6, 50.3], [-121.6, -9.0, -86.4], [9.3, 9.5, -2.6], [-5.3, 4.3, -7.5], [10.1, 29.5, 19.2], [38.1, -6.3, 3.1], [-16.9, -3.5, -15.8], [2.0, 29.8, -31.0], [1.4, -9.2, -2.6]],
 "positions": [[-1.217, -0.424, 2.609], [0.25, -0.682, 1.622], [1.401, -0.431, 2.623], [0.114, -1.745, 0.771], [0.208, 0.867, 0.63], [-0.162, 0.789, -0.651], [-0.329, 0.562, -1.85], [0.959, 0.088, -3.102], [-2.006, -0.459, 2.07], [-1.169, 0.489, 3.177], [-1.175, -1.242, 3.348], [0.528, 1.737, 1.1], [-1.431, 0.677, -2.174], [2.262, 0.068, -2.298], [1.007, 1.042, -4.112], [0.563, -1.186, -3.675]]}

Bond to hydrogen, length, relaxed length, force on H away from its neighbour:
C1–H9 0.956 1.085 149.4
C1–H10 1.076 1.086 7.1
C1–H11 1.103 1.088 -8.4
C5–H12 1.039 1.081 36.5
C7–H13 1.154 1.085 -37.9
Si8–H14 1.531 1.470 -22.6
Si8–H15 1.390 1.475 43.0
Si8–H16 1.452 1.473 8.7

OB(O)c1ccc(O)[nH]1

Energy above the relaxed shape: 222.7 kcal/mol

{"atoms": ["O", "B", "O", "C", "C", "C", "C", "O", "N", "H", "H", "H", "H", "H", "H"],
 "forces": [[83.3, 330.2, -44.1], [-650.6, 238.4, -499.9], [548.8, -301.6, 498.7], [36.0, -20.5, 42.0], [-92.4, -9.8, -91.8], [59.0, -120.5, 82.2], [-58.4, 535.0, -175.3], [-43.6, 50.7, -37.8], [151.3, -481.1, 180.7], [-19.6, -316.5, 73.2], [22.6, 74.4, -31.9], [67.1, 40.5, 53.9], [-29.2, 64.6, -36.6], [13.1, -106.1, 32.9], [-87.4, 22.5, -46.2]],
 "positions": [[-1.2, -2.661, -0.321], [0.025, -1.921, 0.227], [0.82, -2.177, 0.867], [-0.18, -0.368, -0.176], [-0.934, 0.469, -0.927], [-0.53, 1.847, -0.819], [0.517, 1.627, 0.168], [1.441, 2.683, 0.617], [0.68, 0.591, 0.54], [-1.246, -3.443, -0.133], [0.712, -3.141, 1.316], [-1.854, -0.031, -1.672], [-0.71, 2.764, -1.172], [1.193, 3.685, 0.219], [1.654, 0.297, 1.115]]}

Bond to hydrogen, length, relaxed length, force on H away from its neighbour:
O1–H10 0.806 0.956 325.4
O3–H11 1.069 0.957 -82.8
C5–H12 1.285 1.076 -95.0
C6–H13 0.999 1.076 77.5
O8–H14 1.106 0.960 -110.9
N9–H15 1.169 1.004 -101.2

N#C[C@@](N)(CN)c1ccco1

Energy above the relaxed shape: 70.7 kcal/mol

{"atoms": ["N", "C", "C", "N", "C", "N", "C", "C", "C", "C", "O", "H", "H", "H", "H", "H", "H", "H", "H", "H"],
 "forces": [[17.8, -60.3, 215.6], [-19.5, 65.3, -173.3], [-16.3, -15.3, -99.2], [-84.4, 35.5, 99.3], [15.8, 46.3, 13.7], [-146.1, -237.4, -67.6], [21.0, -6.0, -32.2], [-64.0, 87.1, 22.4], [-27.5, -54.3, -25.7], [77.0, 40.2, 93.0], [40.8, -50.9, 0.6], [16.4, -28.7, -49.8], [16.3, 8.2, -23.3], [34.6, -15.0, -0.7], [-8.8, -10.5, 27.8], [34.9, -26.8, 120.4], [102.9, 234.1, -80.5], [3.7, -7.4, 3.6], [2.3, -1.7, -29.2], [-17.0, -2.2, -15.1]],
 "positions": [[-0.27, -0.525, 2.927], [-0.375, -0.276, 1.872], [-0.391, 0.312, 0.576], [-1.631, 0.793, -0.01], [0.523, 1.499, 0.415], [0.23, 2.622, 1.406], [-0.073, -0.792, -0.433], [-0.506, -1.278, -1.662], [0.439, -2.127, -2.181], [1.307, -2.352, -1.233], [1.073, -1.403, -0.191], [-1.906, 1.595, 0.707], [-2.379, 0.135, 0.333], [1.507, 1.191, 0.62], [0.504, 1.883, -0.643], [0.423, 2.331, 2.251], [0.545, 3.355, 1.109], [-1.37, -0.872, -2.18], [0.233, -2.872, -2.901], [2.249, -2.861, -1.009]]}

Bond to hydrogen, length, relaxed length, force on H away from its neighbour:
N4–H12 1.110 1.014 -56.9
N4–H13 1.054 1.011 -24.3
C5–H14 1.051 1.093 36.6
C5–H15 1.126 1.089 -29.6
N6–H16 0.914 1.012 127.2
N6–H17 0.851 1.009 267.7
C8–H18 1.086 1.074 -7.4
C9–H19 1.056 1.075 20.7
C10–H20 1.094 1.074 -16.7

O=CN1C[C@@H]1c1ccc(Cl)cc1

Energy above the relaxed shape: 11.7 kcal/mol

{"atoms": ["O", "C", "N", "C", "C", "C", "C", "C", "C", "Cl", "C", "C", "H", "H", "H", "H", "H", "H", "H", "H"],
 "forces": [[14.4, 17.4, 34.0], [-7.2, -13.3, -60.3], [15.3, -8.7, 13.5], [12.3, -30.7, 25.6], [-32.8, 38.6, 1.5], [2.3, -12.2, 33.9], [-0.1, -57.5, -86.9], [-11.2, 41.5, 31.4], [-22.6, 13.7, -52.9], [0.5, 5.6, 11.2], [14.0, 0.9, 71.4], [-12.4, -0.8, -63.3], [0.1, -0.8, 4.4], [-1.0, 17.4, -0.9], [-0.6, 2.1, -3.4], [1.2, -7.7, -9.9], [-9.7, 22.7, 8.8], [18.6, -13.5, 24.8], [3.7, -3.9, -3.9], [15.2, -10.8, 21.0]],
 "positions": [[-0.522, -1.011, -4.245], [-0.005, -0.387, -3.317], [-0.563, -0.193, -2.085], [-1.272, -1.273, -1.507], [0.11, -0.902, -0.94], [0.241, -0.06, 0.288], [1.052, -0.507, 1.366], [1.145, 0.112, 2.544], [0.434, 1.282, 2.762], [0.568, 2.143, 4.22], [-0.373, 1.807, 1.682], [-0.509, 1.095, 0.537], [0.941, 0.149, -3.47], [-1.323, -2.249, -2.016], [-2.116, -1.026, -0.876], [0.962, -1.525, -1.133], [1.615, -1.458, 1.176], [1.781, -0.24, 3.292], [-0.937, 2.717, 1.873], [-1.158, 1.499, -0.285]]}

Bond to hydrogen, length, relaxed length, force on H away from its neighbour:
C2–H13 1.098 1.099 -0.9
C4–H14 1.102 1.082 -14.9
C4–H15 1.082 1.081 -1.0
C5–H16 1.073 1.085 7.2
C7–H17 1.121 1.081 -25.6
C8–H18 1.043 1.080 33.7
C11–H19 1.088 1.079 -5.9
C12–H20 1.123 1.081 -28.1